# Bonds broken and formed (computed, gas phase, 298.15 K, bond dissociation enthalpies in kJ/mol, ±2 kJ/mol)

NCC1NCNCC1C=O + O -> NCO + O=CC1CNCNC1; broken C-C in NCC1NCNCC1C=O 319.8, O-H in O 496.4; formed C-O in NCO 386.6, C-H in O=CC1CNCNC1 384.1; ΔH 816.2 - 770.7 = 45.5 kJ/mol